Calculated positions (Å), relaxed molecules. Atoms in the order of the SMILES, hydrogens last

21
C6H12FNO
C -1.206 -2.765 1.128
C -1.337 -1.315 0.708
N -0.049 -0.814 0.242
C 0.015 0.396 -0.122
C 1.308 0.979 -0.610
C 2.411 -0.053 -0.615
F 3.571 0.557 -1.086
O -1.087 1.194 -0.077
C -0.981 2.552 -0.484
H -0.869 -3.375 0.290
H -0.477 -2.865 1.929
H -2.162 -3.155 1.477
H -1.692 -0.706 1.544
H -2.082 -1.212 -0.085
H 1.185 1.374 -1.621
H 1.606 1.818 0.021
H 2.175 -0.887 -1.269
H 2.609 -0.432 0.384
H -0.690 2.634 -1.530
H -0.273 3.101 0.136
H -1.971 2.975 -0.356

Bonds of each atom but hydrogen, with their lengths:
C1: C2 1.515, H10 1.090, H11 1.088, H12 1.090
C2: C1 1.515, N3 1.458, H13 1.094, H14 1.093
N3: C2 1.458, C4 1.265
C4: N3 1.265, C5 1.500, O8 1.361
C5: C4 1.500, C6 1.511, H15 1.092, H16 1.091
C6: C5 1.511, F7 1.393, H17 1.086, H18 1.087
F7: C6 1.393
O8: C4 1.361, C9 1.422
C9: O8 1.422, H19 1.089, H20 1.090, H21 1.084

Double bond: N3=C4

SMILES: CC/N=C(/CCF)OC

16
C5H9FSi
F -1.782 -1.179 -2.385
C -0.766 -0.245 -2.236
C -0.500 -0.005 -0.784
C 0.885 0.425 -0.415
C 0.929 -0.053 1.014
Si -0.130 0.624 2.396
C 0.427 -0.949 -0.088
H -1.090 0.666 -2.736
H 0.123 -0.636 -2.733
H -1.342 0.406 -0.236
H 1.700 0.714 -1.053
H 1.937 -0.312 1.337
H -1.487 0.978 1.939
H -0.240 -0.387 3.467
H 0.510 1.834 2.952
H 0.825 -1.882 -0.440

Bonds of each atom but hydrogen, with their lengths:
F1: C2 1.388
C2: F1 1.388, C3 1.496, H8 1.089, H9 1.091
C3: C2 1.496, C4 1.496, C7 1.495, H10 1.085
C4: C3 1.496, C5 1.507, C7 1.485, H11 1.075
C5: C4 1.507, Si6 1.868, C7 1.506, H12 1.090
Si6: C5 1.868, H13 1.475, H14 1.477, H15 1.477
C7: C3 1.495, C4 1.485, C5 1.506, H16 1.074

SMILES: FC[C@@H]1[C@H]2[C@@H]([SiH3])[C@@H]12

20
C5H12O3
C -0.237 -2.279 1.108
O -0.072 -0.879 0.910
C -1.090 -0.317 0.113
O -2.335 -0.425 0.752
C -0.734 1.128 -0.184
C 0.390 1.372 -1.192
C 1.810 1.165 -0.688
O 2.179 -0.191 -0.554
H 0.615 -2.614 1.690
H -1.160 -2.486 1.645
H -0.252 -2.800 0.148
H -1.196 -0.899 -0.807
H -2.314 0.146 1.526
H -0.500 1.618 0.767
H -1.650 1.581 -0.564
H 0.238 0.752 -2.079
H 0.310 2.412 -1.520
H 2.509 1.597 -1.403
H 1.939 1.699 0.262
H 1.553 -0.580 0.071

Bonds of each atom but hydrogen, with their lengths:
C1: O2 1.424, H9 1.085, H10 1.088, H11 1.092
O2: C1 1.424, C3 1.410
C3: O2 1.410, O4 1.404, C5 1.518, H12 1.094
O4: C3 1.404, H13 0.962
C5: C3 1.518, C6 1.529, H14 1.095, H15 1.090
C6: C5 1.529, C7 1.521, H16 1.093, H17 1.093
C7: C6 1.521, O8 1.412, H18 1.089, H19 1.097
O8: C7 1.412, H20 0.966

SMILES: CO[C@@H](O)CCCO

31
C12H16O3
C 1.282 -1.227 3.197
O 1.104 -1.189 1.795
C 2.151 -0.533 1.115
C 2.249 0.955 1.452
C 0.911 1.618 1.284
O 0.203 1.985 2.188
O 0.590 1.724 -0.015
C -0.714 2.259 -0.296
C -1.782 1.182 -0.205
C -1.575 0.077 -1.207
C -1.965 0.248 -2.535
C -1.742 -0.749 -3.477
C -1.122 -1.936 -3.099
C -0.731 -2.116 -1.777
C -0.956 -1.115 -0.836
H 1.131 -0.245 3.649
H 0.540 -1.915 3.591
H 2.282 -1.594 3.452
H 1.937 -0.655 0.056
H 3.109 -1.016 1.342
H 2.576 1.111 2.477
H 2.971 1.412 0.776
H -0.638 2.647 -1.309
H -0.921 3.070 0.400
H -1.791 0.782 0.808
H -2.747 1.664 -0.376
H -2.455 1.167 -2.833
H -2.056 -0.604 -4.501
H -0.949 -2.714 -3.829
H -0.250 -3.036 -1.474
H -0.641 -1.259 0.189

Bonds of each atom but hydrogen, with their lengths:
C1: O2 1.414, H16 1.092, H17 1.086, H18 1.095
O2: C1 1.414, C3 1.410
C3: O2 1.410, C4 1.529, H19 1.087, H20 1.097
C4: C3 1.529, C5 1.503, H21 1.087, H22 1.090
C5: C4 1.503, O6 1.205, O7 1.342
O6: C5 1.205
O7: C5 1.342, C8 1.437
C8: O7 1.437, C9 1.519, H23 1.087, H24 1.089
C9: C8 1.519, C10 1.506, H25 1.089, H26 1.092
C10: C9 1.506, C11 1.395, C15 1.393
C11: C10 1.395, C12 1.390, H27 1.083
C12: C11 1.390, C13 1.391, H28 1.081
C13: C12 1.391, C14 1.390, H29 1.081
C14: C13 1.390, C15 1.392, H30 1.081
C15: C10 1.393, C14 1.392, H31 1.082

Double bond: C5=O6
Aromatic bonds: C10:C11, C10:C15, C11:C12, C12:C13, C13:C14, C14:C15

SMILES: COCCC(=O)OCCc1ccccc1

14
C5H7FO
C 0.580 1.443 -2.096
C 0.004 1.310 -0.904
C -0.397 -0.006 -0.324
C 0.144 -0.227 1.067
O 0.790 0.589 1.680
C -0.158 -1.555 1.735
F -0.955 -2.361 0.945
H 0.804 0.582 -2.711
H 0.841 2.414 -2.487
H -0.198 2.185 -0.301
H -1.486 -0.096 -0.253
H -0.081 -0.838 -0.956
H -0.669 -1.369 2.678
H 0.781 -2.073 1.929

Bonds of each atom but hydrogen, with their lengths:
C1: C2 1.331, H8 1.082, H9 1.079
C2: C1 1.331, C3 1.493, H10 1.082
C3: C2 1.493, C4 1.509, H11 1.095, H12 1.092
C4: C3 1.509, O5 1.208, C6 1.517
O5: C4 1.208
C6: C4 1.517, F7 1.382, H13 1.089, H14 1.090
F7: C6 1.382

Double bonds: C1=C2, C4=O5

SMILES: C=CCC(=O)CF

21
C10H9ClS
C -0.917 -2.496 -1.657
S -1.721 -1.160 -2.565
C -1.950 -0.052 -1.285
C -2.335 1.099 -0.823
C -1.588 0.221 0.151
C -0.174 0.504 0.528
C 0.275 0.218 1.816
C 1.589 0.470 2.194
C 2.464 1.013 1.265
Cl 4.105 1.331 1.723
C 2.045 1.303 -0.027
C 0.729 1.047 -0.387
H -0.025 -2.128 -1.159
H -0.639 -3.244 -2.396
H -1.601 -2.936 -0.937
H -2.771 2.068 -0.969
H -2.152 -0.291 0.929
H -0.414 -0.207 2.537
H 1.933 0.251 3.194
H 2.744 1.721 -0.736
H 0.399 1.270 -1.394

Bonds of each atom but hydrogen, with their lengths:
C1: S2 1.804, H13 1.086, H14 1.088, H15 1.086
S2: C1 1.804, C3 1.708
C3: S2 1.708, C4 1.299, C5 1.506
C4: C3 1.299, C5 1.509, H16 1.073
C5: C3 1.506, C4 1.509, C6 1.491, H17 1.089
C6: C5 1.491, C7 1.394, C12 1.396
C7: C6 1.394, C8 1.390, H18 1.084
C8: C7 1.390, C9 1.387, H19 1.080
C9: C8 1.387, Cl10 1.733, C11 1.389
Cl10: C9 1.733
C11: C9 1.389, C12 1.388, H20 1.080
C12: C6 1.396, C11 1.388, H21 1.083

Double bond: C3=C4
Aromatic bonds: C6:C7, C6:C12, C7:C8, C8:C9, C9:C11, C11:C12

SMILES: CSC1=C[C@@H]1c1ccc(Cl)cc1

20
C9H8FNO
N -0.772 -0.015 -3.324
C 0.189 0.113 -2.695
C 1.404 0.248 -1.860
O 1.581 1.575 -1.432
C 1.364 -0.750 -0.694
C 0.265 -0.439 0.282
C -1.020 -0.953 0.102
C -2.049 -0.629 0.976
C -1.776 0.220 2.034
F -2.765 0.537 2.882
C -0.518 0.750 2.249
C 0.502 0.411 1.364
H 2.260 0.024 -2.496
H 0.873 1.784 -0.813
H 2.334 -0.697 -0.202
H 1.246 -1.755 -1.102
H -1.222 -1.610 -0.733
H -3.047 -1.022 0.847
H -0.345 1.402 3.091
H 1.496 0.807 1.523

Bonds of each atom but hydrogen, with their lengths:
N1: C2 1.156
C2: N1 1.156, C3 1.480
C3: C2 1.480, O4 1.406, C5 1.535, H13 1.090
O4: C3 1.406, H14 0.963
C5: C3 1.535, C6 1.502, H15 1.089, H16 1.091
C6: C5 1.502, C7 1.396, C12 1.396
C7: C6 1.396, C8 1.388, H17 1.082
C8: C7 1.388, C9 1.384, H18 1.080
C9: C8 1.384, F10 1.341, C11 1.382
F10: C9 1.341
C11: C9 1.382, C12 1.392, H19 1.079
C12: C6 1.396, C11 1.392, H20 1.082

Triple bond: N1#C2
Aromatic bonds: C6:C7, C6:C12, C7:C8, C8:C9, C9:C11, C11:C12

SMILES: N#C[C@@H](O)Cc1ccc(F)cc1

19
C7H9FN2
C 0.706 -2.098 0.965
C 1.015 -0.875 0.542
C 0.142 0.328 0.772
C 0.711 1.098 1.948
F 0.006 2.281 2.123
N 0.122 1.213 -0.376
C -0.574 0.889 -1.507
C -1.089 -0.320 -1.812
C -1.757 -0.512 -3.052
N -2.311 -0.680 -4.057
H 1.381 -2.929 0.824
H -0.239 -2.301 1.455
H 1.955 -0.682 0.038
H -0.875 0.001 1.020
H 1.754 1.359 1.770
H 0.625 0.509 2.857
H 0.104 2.191 -0.142
H -0.680 1.703 -2.212
H -0.997 -1.173 -1.159

Bonds of each atom but hydrogen, with their lengths:
C1: C2 1.330, H11 1.080, H12 1.084
C2: C1 1.330, C3 1.504, H13 1.084
C3: C2 1.504, C4 1.516, N6 1.450, H14 1.097
C4: C3 1.516, F5 1.388, H15 1.090, H16 1.087
F5: C4 1.388
N6: C3 1.450, C7 1.367, H17 1.006
C7: N6 1.367, C8 1.349, H18 1.082
C8: C7 1.349, C9 1.422, H19 1.078
C9: C8 1.422, N10 1.160
N10: C9 1.160

Double bonds: C1=C2, C7=C8
Triple bond: C9#N10

SMILES: C=C[C@@H](CF)N/C=C/C#N